# Computed reaction enthalpies from bond strengths (isolated molecules, 298.15 K, bond dissociation enthalpies in kJ/mol, ±2 kJ/mol)

CC(C)N1CCN(C(=O)O)CC1 + O -> OO + CC(C)N1CCN(C=O)CC1; broken O-C in CC(C)N1CCN(C(=O)O)CC1 451, O-H in O 496; formed O-O in OO 210, C-H in CC(C)N1CCN(C=O)CC1 392; ΔH 947 - 602 = 345 kJ/mol

CC(C)N1CCN(C(C)C)CC1 + ClCl -> CC(C)N1CCN(C(C)C)C(Cl)C1 + Cl; broken C-H in CC(C)N1CCN(C(C)C)CC1 386, Cl-Cl in ClCl 242; formed C-Cl in CC(C)N1CCN(C(C)C)C(Cl)C1 345, H-Cl in Cl 431; ΔH 628 - 776 = -148 kJ/mol

CC(C)N1CCN(C(F)(F)F)CC1 + O -> CC(C)O + FC(F)(F)N1CCNCC1; broken C-N in CC(C)N1CCN(C(F)(F)F)CC1 334, O-H in O 496; formed C-O in CC(C)O 399, N-H in FC(F)(F)N1CCNCC1 403; ΔH 830 - 802 = 28 kJ/mol